# Geometry, computed (gas phase, Å, at the energy minimum)

## C[C@H](c1ccncn1)[C@H]1CCC[C@H]2CC[C@H]2N1, C14H21N3

38
C[C@H](c1ccncn1)[C@H]1CCC[C@H]2CC[C@H]2N1
H -1.2628 -0.9278 -2.2784
C 1.2434 -0.6759 -1.6342
C -1.2263 -0.2001 -1.4639
C -2.4339 -0.4537 -0.6011
N -2.6866 0.4118 0.3906
H -0.4240 1.3815 -2.7138
H 2.4990 -1.8915 -0.3602
C -1.2750 1.2068 -2.0593
C 2.5883 -0.9957 -0.9837
C 2.6071 0.1963 1.2577
H 4.2421 0.0927 -0.1128
H 3.0925 -0.5699 1.8668
H 2.9134 1.1002 -0.6566
H 0.4125 1.9604 2.5050
H 1.2109 0.7596 3.5403
C 0.0696 -0.4949 -0.6756
C -3.7493 0.1611 1.1548
N 0.3140 0.5538 0.3100
H -2.1860 1.3324 -2.6443
H -1.2662 1.9599 -1.2765
C -4.3436 -1.7088 0.0501
H -5.0274 -2.5406 -0.0600
H 0.7163 -0.8888 1.8065
C 1.1774 1.1860 2.5393
H 1.3586 0.2343 -2.2270
H 3.3625 1.7320 2.7424
H -0.5837 0.8905 0.6436
C 3.1525 0.1596 -0.1556
H 3.2899 -1.2465 -1.7812
C 1.0714 0.0912 1.4588
H -0.0839 -1.4628 -0.1639
H -3.9404 0.8657 1.9535
H 0.9845 -1.4829 -2.3260
H -3.0743 -2.2562 -1.6010
H 2.5434 2.3798 1.3071
N -4.6029 -0.8538 1.0431
C 2.5812 1.5478 2.0083
C -3.2641 -1.5532 -0.8029

Rotational constants (GHz): 0.866, 0.295, 0.251

## C[C@H](c1ccnnc1)[C@H]1CCCC[C@H]2CCCC[C@@H]21, C17H26N2

45
C[C@H](c1ccnnc1)[C@H]1CCCC[C@H]2CCCC[C@@H]21
H -1.9912 2.6404 1.3606
C -0.4066 0.5495 -2.4320
H -0.6636 -2.3181 0.7986
C -1.9221 0.6333 2.0713
C 2.5861 -0.2680 -0.7068
C 1.8939 -1.8716 1.0353
C -1.8901 2.5510 -2.6092
H 1.5296 0.2068 1.0970
H 2.3946 0.6819 -1.2023
C -1.5221 1.4322 -0.3468
H -2.6521 3.2243 -0.7061
H 0.2125 2.5132 -3.0368
H 0.5440 1.4239 -0.7349
N 2.6052 -4.3094 2.1806
C -1.7573 2.7425 -1.1060
C -0.6555 1.8587 -3.1651
H 0.4989 0.0714 -2.8130
H -2.7723 1.9382 -2.8185
C 0.1011 -0.6446 -0.2785
C -1.4142 1.7359 1.1529
H 0.1765 -1.3501 -1.1140
H -0.7614 1.6776 -4.2357
H -0.9194 3.4188 -0.8994
H 2.9438 -3.2865 3.9074
H 3.5710 -0.2158 -0.2442
C 2.2856 -1.9334 2.3552
H -2.9505 0.3911 1.7860
N 2.2343 -4.2634 0.8984
H -1.2316 -0.1441 -2.6317
H -1.9080 -1.2809 0.1666
H 1.6136 -3.1568 -0.6860
C -0.9360 -1.2695 0.6671
H -0.1059 -0.4348 2.4791
C -0.2814 0.7237 -0.9140
C 2.6311 -3.1789 2.8777
H -2.0473 3.5127 -3.0999
H 2.6159 -1.0463 -1.4701
H -2.4008 0.7969 -0.5131
H -1.5574 -1.3716 2.7115
H 2.3245 -1.0472 2.9753
C 1.8993 -3.0983 0.3570
C -1.0902 -0.6391 2.0502
H -1.9666 1.0116 3.0949
H -0.3740 1.9792 1.3982
C 1.5162 -0.5865 0.3434

Rotational constants (GHz): 0.768, 0.222, 0.192

## C[C@H](c1ccnnc1)[C@H]1CCCC[C@@H]2CCCC[C@H]21, C17H26N2

45
C[C@H](c1ccnnc1)[C@H]1CCCC[C@@H]2CCCC[C@H]21
C -0.8483 0.3012 3.9270
H 1.6730 2.9693 4.4035
H -2.6522 1.9870 1.6934
C 2.8481 -0.6983 -0.8888
C -1.7253 -1.0139 -1.0424
N -0.3982 0.5905 5.1446
H -3.1760 -1.7375 -2.4732
N 0.5090 1.5543 5.2927
C -1.2865 -1.4822 -3.4871
H 3.8637 -0.3122 -0.9990
H 0.8857 2.5045 2.0835
H -1.0177 -2.5293 -3.3184
C 0.5467 -0.6535 -1.9763
C 2.4590 -0.6095 0.5861
C -2.3194 -1.0619 -2.4484
H -2.4948 -0.6866 -0.3430
C 0.9368 2.2011 4.2105
H -1.7135 -1.4236 -4.4894
C -0.0216 -0.6351 -3.3948
H 0.6993 -1.8778 0.5003
H 0.7283 -1.0095 -4.0952
C 1.9226 0.0128 -1.8781
H -0.8250 0.8766 -1.4274
H -1.6674 -0.3144 1.5832
C -1.0382 0.5641 1.4148
H 2.3952 -0.0218 -2.8626
C -0.5070 -0.0872 -1.0095
C 0.0579 0.2004 0.3950
C -1.9211 1.7187 0.9315
C 0.4948 1.9375 2.9176
H -1.3112 2.6005 0.7277
H 0.6710 1.1030 0.2927
H -2.4577 1.4634 0.0204
C -0.4449 0.9379 2.7501
H 2.8885 -1.7524 -1.1794
H -1.4248 -2.0200 -0.7313
H -0.2392 0.3986 -3.6841
H 2.6804 0.3964 0.9571
H -2.6965 -0.0652 -2.6989
C 0.9934 -0.9072 0.9082
H 0.9005 -0.9958 1.9917
H 3.1009 -1.2893 1.1499
H 0.6892 -1.7108 -1.7189
H 1.8234 1.0733 -1.6276
H -1.5808 -0.4962 3.8925

Rotational constants (GHz): 0.732, 0.223, 0.189

## C[C@H](c1ccnnc1/C=C/c1cnccn1)[C@H]1CO[C@H](C(F)F)C1, C17H18F2N4O

42
C[C@H](c1ccnnc1/C=C/c1cnccn1)[C@H]1CO[C@H](C(F)F)C1
H 0.7586 -3.2776 -1.0500
C -2.1286 0.3216 -2.8773
F 3.6927 -3.4177 0.1517
C -0.8743 -1.1700 -1.2785
O 1.8625 -0.3733 -0.2022
H 2.2883 -0.0279 -2.2058
F 4.1321 -1.7364 -1.1785
H -2.7543 -2.2519 -1.3281
H -0.3465 0.4049 0.8285
H -1.2220 4.1324 3.3497
C -1.1847 2.1897 1.4843
H -0.7615 -1.2122 -0.1950
C 0.6190 2.2256 5.2021
H 0.4314 -1.3386 -2.9883
C -1.6259 1.2372 -0.7571
N -0.0771 3.3072 4.8533
N 0.1570 1.0773 3.1635
H -1.7805 -2.4573 -2.7851
H -3.2237 1.7240 -4.1018
C 3.5135 -2.0802 -0.0185
C -2.7506 1.5317 -3.1493
H -1.3355 -3.2920 -1.3056
H 1.0960 2.2347 6.1727
C 0.5325 -1.2538 -1.9042
C -1.0071 1.2210 0.5737
H 0.9346 0.8855 -1.5067
C -0.6517 3.2636 3.6533
C -1.7367 -2.3611 -1.7002
C -0.5410 2.1634 2.7960
C -1.5478 0.1357 -1.6351
C 2.0332 -1.7792 -0.0986
C 1.4303 -0.0817 -1.5305
C 1.3556 -2.4131 -1.3239
N -2.2565 2.3782 -1.0856
H 1.2936 0.2503 4.6677
H 4.0091 -1.5525 0.7938
H -1.8118 3.0400 1.2506
C 0.7295 1.1216 4.3609
H 1.5849 -2.1054 0.8420
H 2.1067 -2.7364 -2.0420
H -2.1184 -0.4569 -3.6270
N -2.8249 2.5298 -2.2688

Rotational constants (GHz): 0.232, 0.183, 0.112

## C[C@H](c1ccnnc1/C=C/c1cnccn1)[C@@H]1CO[C@H](C(F)F)C1, C17H18F2N4O

42
C[C@H](c1ccnnc1/C=C/c1cnccn1)[C@@H]1CO[C@H](C(F)F)C1
C 3.6082 -1.8539 -0.1215
H 1.2130 2.1799 -0.9539
C 0.2056 2.4391 -0.6309
C 4.5004 -2.9235 -0.2514
C 5.6825 -2.1940 1.5269
H 1.6689 -0.0465 -0.1279
H -1.2848 1.9311 2.0816
F -2.2599 -0.1990 3.1619
H -2.5451 2.1528 -0.6639
C 1.5657 -0.7514 -0.9403
H -2.4518 1.0213 -2.4806
H -4.0962 0.3028 3.7263
C -3.5794 -0.0829 2.8500
N -0.4933 -1.3303 -3.8598
H -1.9183 3.3898 1.2827
C -0.6175 0.3039 -1.6063
H 4.3629 -3.6520 -1.0403
C 0.4334 -0.6027 -1.8620
O -3.3501 2.1138 1.9449
C 4.8020 -1.1238 1.6650
C 2.4864 -1.7201 -1.0487
C -2.0419 1.5404 0.0887
H 0.2851 3.0444 0.2714
C -3.7575 0.7916 1.6271
H -0.1775 0.6212 0.4429
H 4.9395 -0.3952 2.4532
N 5.5364 -3.1042 0.5647
C -1.6042 0.3571 -2.5722
F -4.0398 -1.3330 2.5822
C -1.4987 -0.4764 -3.6785
C -2.0514 2.3178 1.4015
H -2.2469 -0.4771 -4.4584
H -3.5348 0.0008 -0.3950
N 0.4686 -1.3829 -2.9527
H -0.2523 3.0454 -1.4137
C -2.9113 0.3219 0.4347
N 3.7668 -0.9444 0.8526
H -4.8238 0.8182 1.4023
H 6.5172 -2.3174 2.2031
C -0.6334 1.1831 -0.3764
H -2.2819 -0.5214 0.7198
H 2.4092 -2.4444 -1.8490

Rotational constants (GHz): 0.294, 0.126, 0.103

## C[C@H](c1ccnnc1/C=C/c1cnccn1)[C@@H]1CO[C@@H](C(F)F)C1, C17H18F2N4O

42
C[C@H](c1ccnnc1/C=C/c1cnccn1)[C@@H]1CO[C@@H](C(F)F)C1
C -2.0692 4.0690 -2.4719
C 3.0632 -0.8725 3.5165
H 0.8472 -3.5743 -1.0458
H -1.5970 -3.5452 0.2313
H -1.4620 0.6653 -0.3996
C 0.9831 -2.5737 -2.9321
N 0.0398 -0.5066 -3.1531
C 1.8890 -1.7205 1.4288
H -3.3758 4.0883 1.0198
H 0.0836 -1.1062 2.3987
C -1.2295 1.7614 -2.1454
N 0.7081 -1.5133 -3.6893
H 1.1575 0.5727 0.0981
C -2.9917 4.0715 0.0081
C 0.9111 0.3973 1.1503
H -0.8389 1.7940 -3.1539
C 0.5124 -1.0511 1.3959
C 2.7755 -0.6381 2.0508
C -1.0621 0.6575 -1.4029
C -0.8645 -3.0863 0.8939
N -2.6736 5.1857 -2.0727
H -3.6298 6.0759 -0.4732
C -1.9160 2.9507 -1.6459
N -2.3856 2.9583 -0.3883
F 1.9269 -1.2018 4.1854
H 3.5004 -0.0024 4.0023
C -0.3473 -0.5361 -1.8676
C 0.6048 -2.6796 -1.6003
F 3.9159 -1.9245 3.6429
H 1.5272 -3.3645 -3.4289
H -1.6869 4.0512 -3.4848
H 2.2322 -1.9379 0.4173
C -0.5163 -1.6709 0.4336
C -3.1355 5.1800 -0.8230
H 0.1645 1.1242 1.4637
O 2.0715 0.5932 1.9544
H -1.2843 -3.0512 1.8982
H 1.9112 -2.6410 2.0078
H 0.0120 -3.7314 0.9308
H -1.4286 -1.0793 0.5220
C -0.0825 -1.6307 -1.0154
H 3.7398 -0.5569 1.5434

Rotational constants (GHz): 0.309, 0.133, 0.104